## Effects of one substituent (computed, gas phase, 298.15 K, machine-learned potential, ±2 kJ/mol)

### Bond dissociation enthalpy

substituent: molecule; product; bond dissociation enthalpy (kJ/mol)
ethyl: CCCNC(=O)NCC1CC1; CCC[N]C(=O)NCC1CC1 + [H]; 422.9
cyclopropyl: O=C(NCC1CC1)NCC1CC1; O=C([N]CC1CC1)NCC1CC1 + [H]; 423.3
methylthio: CSCNC(=O)NCC1CC1; CSC[N]C(=O)NCC1CC1 + [H]; 423.4
tert-butyl: CC(C)(C)CNC(=O)NCC1CC1; CC(C)(C)C[N]C(=O)NCC1CC1 + [H]; 423.6
mercapto: O=C(NCS)NCC1CC1; O=C([N]CS)NCC1CC1 + [H]; 424.9
ethynyl: C#CCNC(=O)NCC1CC1; C#CC[N]C(=O)NCC1CC1 + [H]; 425.2
vinyl: C=CCNC(=O)NCC1CC1; C=CC[N]C(=O)NCC1CC1 + [H]; 426.2
phenyl: O=C(NCc1ccccc1)NCC1CC1; O=C([N]Cc1ccccc1)NCC1CC1 + [H]; 426.3
cyano: N#CCNC(=O)NCC1CC1; N#CC[N]C(=O)NCC1CC1 + [H]; 426.6
carbamoyl: NC(=O)CNC(=O)NCC1CC1; NC(=O)C[N]C(=O)NCC1CC1 + [H]; 428.6
benzyl: O=C(NCCc1ccccc1)NCC1CC1; O=C([N]CCc1ccccc1)NCC1CC1 + [H]; 429.0
formyl: O=CCNC(=O)NCC1CC1; O=CC[N]C(=O)NCC1CC1 + [H]; 433.9
bromo: O=C(NCBr)NCC1CC1; O=C([N]CBr)NCC1CC1 + [H]; 435.1
methoxy: COCNC(=O)NCC1CC1; COC[N]C(=O)NCC1CC1 + [H]; 435.3
fluoro: O=C(NCF)NCC1CC1; O=C([N]CF)NCC1CC1 + [H]; 435.6
hydroxy: O=C(NCO)NCC1CC1; O=C([N]CO)NCC1CC1 + [H]; 435.6
methoxycarbonyl: COC(=O)CNC(=O)NCC1CC1; COC(=O)C[N]C(=O)NCC1CC1 + [H]; 437.0
dimethylamino: CN(C)CNC(=O)NCC1CC1; CN(C)C[N]C(=O)NCC1CC1 + [H]; 437.5
acetoxy: CC(=O)OCNC(=O)NCC1CC1; CC(=O)OC[N]C(=O)NCC1CC1 + [H]; 442.8
nitro: O=C(NCC1CC1)NC[N+](=O)[O-]; O=C([N]C[N+](=O)[O-])NCC1CC1 + [H]; 446.5

### Hydration of the carbonyl group with O

substituent: molecule; product; reaction enthalpy (kJ/mol)
chloro: O=C(CCl)CB(O)O; OB(O)CC(O)(O)CCl; -30.6
hydroxymethyl: O=C(CCO)CB(O)O; OCCC(O)(O)CB(O)O; -17.2
H: CC(=O)CB(O)O; CC(O)(O)CB(O)O; -15.4
methyl: CCC(=O)CB(O)O; CCC(O)(O)CB(O)O; -12.7
chloromethyl: O=C(CCCl)CB(O)O; OB(O)CC(O)(O)CCCl; -12.5
hydroxy: O=C(CO)CB(O)O; OCC(O)(O)CB(O)O; -9.2

### Proton affinity

substituent: molecule; product; proton affinity (kJ/mol)
H: CC(C)C(=O)O; CC(C)C(O)=[OH+]; 805.7
fluoro: CC(CF)C(=O)O; CC(CF)C(O)=[OH+]; 813.3
chloro: CC(CCl)C(=O)O; CC(CCl)C(O)=[OH+]; 814.7
ethyl: CCCC(C)C(=O)O; CCCC(C)C(O)=[OH+]; 816.3
cyclopropyl: CC(CC1CC1)C(=O)O; CC(CC1CC1)C(O)=[OH+]; 822.9
mercapto: CC(CS)C(=O)O; CC(CS)C(O)=[OH+]; 833.8
carboxy: CC(CC(=O)O)C(=O)O; CC(CC(=O)O)C(O)=[OH+]; 869.0
2-oxopropyl: CC(=O)CCC(C)C(=O)O; CC(=O)CCC(C)C(O)=[OH+]; 894.1